**Reaction enthalpies from bond strengths (calculated, gas phase, 298.15 K, bond dissociation enthalpies in kJ/mol, from a machine-learned potential, ±2 kJ/mol)**

CC(C)(C)c1ccc(CN)o1 + Cl (hydrogen chloride) -> NCCl + CC(C)(C)c1ccco1 (2-tert-butylfuran); broken C-C in CC(C)(C)c1ccc(CN)o1 437.2, Cl-H in Cl (hydrogen chloride) 431.1; formed C-Cl in NCCl 342.8, C-H in CC(C)(C)c1ccco1 (2-tert-butylfuran) 500.1; ΔH 868.3 - 842.9 = 25.4 kJ/mol